## Tautomeric equilibria (calculated, isolated molecules, 298.15 K, ±0.6 kcal/mol)

tautomer A,tautomer B,ΔH (A to B) (kcal/mol),ΔG (A to B) (kcal/mol)
C=Cc1nc(C(N)=O)cs1,C=Cc1nc(C(=N)O)cs1,12.7,13.1
C=Cc1nc(O)cs1,C=CC1=NC(=O)CS1,-0.3,-0.8
CC(=O)Nc1csc(-c2ccccc2)n1,CC(O)=Nc1csc(-c2ccccc2)n1,7.1,7.9
CC(=O)Nc1csc(-c2ccccc2)n1,C=C(O)Nc1csc(-c2ccccc2)n1,25.2,25.8